## Isomers of C14H13FN2OS, computed (gas phase, 298.15 K, ±0.013 eV)

isomer: enthalpy above the lowest of these (eV)
F[C@@H](O/C=C/c1ccc2c(c1)CCS2)n1ccnc1: 0.041
F[C@@H](O/C=C\c1ccc2c(c1)CCS2)n1ccnc1: 0.000